Deprotonation enthalpies, calculated (isolated molecules, 298.15 K, from a machine-learned potential, ±0.02 eV):

N#Cc1nc(N)co1

| ion formed | atom | deprotonation enthalpy (eV) |
| --- | --- | --- |
| N#Cc1nc([NH-])co1 | N | 15.403 |

N#CC(N)CC(F)(F)F

| ion formed | atom | deprotonation enthalpy (eV) |
| --- | --- | --- |
| N#C[C-](N)CC(F)(F)F | C | 15.746 |
| N#CC([NH-])CC(F)(F)F | N | 15.987 |

C#CCNC[N+](=O)[O-]

| ion formed | atom | deprotonation enthalpy (eV) |
| --- | --- | --- |
| C#CCN[CH-][N+](=O)[O-] | C | 15.294 |
| [C-]#CCNC[N+](=O)[O-] | C | 15.996 |

C#CCc1ccno1

| ion formed | atom | deprotonation enthalpy (eV) |
| --- | --- | --- |
| [C-]#CCc1ccno1 | C | 16.058 |

NCOC(=O)C(N)CN

| ion formed | atom | deprotonation enthalpy (eV) |
| --- | --- | --- |
| NCOC(=O)[C-](N)CN | C | 15.919 |
| [NH-]C(CN)C(=O)OCN | N | 16.538 |
| [NH-]CC(N)C(=O)OCN | N | 16.637 |

C=CCCC(F)C=O

| ion formed | atom | deprotonation enthalpy (eV) |
| --- | --- | --- |
| C=CCC[C-](F)C=O | C | 15.652 |